Bonds broken and formed, computed (gas phase, 298.15 K, bond dissociation enthalpies in kcal/mol, ±0.5 kcal/mol):

C=CCC=CCSC + hydrogen peroxide (OO) → C=CCC=CO + CSCO: ΔH -53.3 kcal/mol
  broken: C-C in C=CCC=CCSC 94.7, O-O in hydrogen peroxide (OO) 50.1
  formed: C-O in C=CCC=CO 110.0, C-O in CSCO 88.1